Enthalpies of homolysis (calculated, gas phase, 298.15 K, some bonds left out, ±2 kJ/mol)

**C=COCCOC**

bond: radicals formed, enthalpy of homolysis (kJ/mol)
- C-O: C=C[O] + [CH2]COC, 275
- C-O: C=COCC[O] + [CH3], 350
- C-C: [CH2]OC=C + [CH2]OC, 355
- C-O: [CH2]COC=C + C[O], 358
- C-H: C=COC[CH]OC + [H], 396
- C-H: [CH2]OCCOC=C + [H], 405
- C-H: C=CO[CH]COC + [H], 407
- C-O: [CH]=C + COCC[O], 421
- C-H: C=[C]OCCOC + [H], 458
- C-H: [CH]=COCCOC + [H], 473

**CSc1ccccc1SC**

- C-S: [CH3] + CSc1ccccc1[S], 290
- C-S: C[S] + CSc1[c]cccc1, 358
- C-H: [CH2]Sc1ccccc1SC + [H], 395
- C-H: CSc1[c]cccc1SC + [H], 466
- C-H: CSc1c[c]ccc1SC + [H], 471

**C=CC(=O)OCN**

- C-O: C=CC([O])=O + [CH2]N, 371
- C-N: [CH2]OC(=O)C=C + [NH2], 381
- C-H: C=CC(=O)O[CH]N + [H], 411
- C-O: C=C[C]=O + NC[O], 418
- N-H: C=CC(=O)OC[NH] + [H], 436
- C-C: [CH]=C + NCO[C]=O, 437
- C-H: C=[C]C(=O)OCN + [H], 473
- C-H: [CH]=CC(=O)OCN + [H], 474

**Brc1ccc2ccc(Cc3ccccc3)cc2n1**

- C-Br: [Br] + [c]1ccc2ccc(Cc3ccccc3)cc2n1, 323
- C-H: Brc1ccc2ccc([CH]c3ccccc3)cc2n1 + [H], 346
- C-C: [CH2]c1ccc2ccc(Br)nc2c1 + [c]1ccccc1, 378
- C-C: Brc1ccc2cc[c]cc2n1 + [CH2]c1ccccc1, 384
- C-H: Brc1ccc2ccc(Cc3c[c]ccc3)cc2n1 + [H], 471
- C-H: Brc1ccc2ccc(Cc3[c]cccc3)cc2n1 + [H], 471
- C-H: Brc1c[c]c2ccc(Cc3ccccc3)cc2n1 + [H], 472
- C-H: Brc1ccc2ccc(Cc3cc[c]cc3)cc2n1 + [H], 472
- C-H: Brc1ccc2[c]cc(Cc3ccccc3)cc2n1 + [H], 472
- C-H: Brc1ccc2c[c]c(Cc3ccccc3)cc2n1 + [H], 474
- C-H: Brc1[c]cc2ccc(Cc3ccccc3)cc2n1 + [H], 479
- C-H: Brc1ccc2ccc(Cc3ccccc3)[c]c2n1 + [H], 482

**CC(=O)c1cnnc(C(=O)O)c1**

- C-C: [CH3] + O=[C]c1cnnc(C(=O)O)c1, 367
- C-C: C[C]=O + O=C(O)c1c[c]cnn1, 400
- C-H: [CH2]C(=O)c1cnnc(C(=O)O)c1 + [H], 403
- C-C: CC(=O)c1c[c]nnc1 + O=[C]O, 431
- C-H: CC(=O)c1[c]nnc(C(=O)O)c1 + [H], 460
- C-O: CC(=O)c1cnnc([C]=O)c1 + [OH], 475
- C-H: CC(=O)c1[c]c(C(=O)O)nnc1 + [H], 476
- O-H: CC(=O)c1cnnc(C([O])=O)c1 + [H], 478

**OCc1c[nH]c(Br)n1**

- C-O: [OH] + [CH2]c1c[nH]c(Br)n1, 348
- C-H: O[CH]c1c[nH]c(Br)n1 + [H], 348
- C-Br: OCc1c[nH][c]n1 + [Br], 351
- N-H: OCC1=C[N]C(Br)=N1 + [H], 381
- O-H: [O]Cc1c[nH]c(Br)n1 + [H], 442
- C-C: [CH2]O + Brc1n[c]c[nH]1, 446
- C-H: OCc1[c][nH]c(Br)n1 + [H], 506

**CC(=O)NC[N+](=O)[O-]**

- C-N: [CH2]NC(C)=O + O=[N+][O-], 233
- C-C: [CH3] + O=[C]NC[N+](=O)[O-], 382
- C-N: C[C]=O + [NH]C[N+](=O)[O-], 401
- C-N: CC([NH])=O + [CH2][N+](=O)[O-], 405
- C-H: [CH2]C(=O)NC[N+](=O)[O-] + [H], 413
- N-H: CC(=O)[N]C[N+](=O)[O-] + [H], 462

**NCCCc1cccc(-c2ccccc2)c1**

- C-C: [CH2]CN + [CH2]c1cccc(-c2ccccc2)c1, 328
- C-C: [CH2]N + [CH2]Cc1cccc(-c2ccccc2)c1, 348
- C-N: [NH2] + [CH2]CCc1cccc(-c2ccccc2)c1, 361
- C-H: NCC[CH]c1cccc(-c2ccccc2)c1 + [H], 369
- C-H: N[CH]CCc1cccc(-c2ccccc2)c1 + [H], 385
- N-H: [NH]CCCc1cccc(-c2ccccc2)c1 + [H], 416
- C-H: NC[CH]Cc1cccc(-c2ccccc2)c1 + [H], 416
- C-C: [CH2]CCN + [c]1cccc(-c2ccccc2)c1, 433
- C-H: NCCCc1c[c]cc(-c2ccccc2)c1 + [H], 470
- C-H: NCCCc1[c]c(-c2ccccc2)ccc1 + [H], 470
- C-H: NCCCc1cccc(-c2c[c]ccc2)c1 + [H], 470
- C-H: NCCCc1cccc(-c2[c]cccc2)c1 + [H], 471
- C-H: NCCCc1cc[c]c(-c2ccccc2)c1 + [H], 471
- C-H: NCCCc1[c]ccc(-c2ccccc2)c1 + [H], 471
- C-H: NCCCc1cccc(-c2cc[c]cc2)c1 + [H], 472
- C-C: NCCCc1c[c]ccc1 + [c]1ccccc1, 493